Tautomers (calculated, isolated molecules, 298.15 K, ±1.7 kJ/mol):

tautomer A	tautomer B	ΔH (A to B) (kJ/mol)	ΔG (A to B) (kJ/mol)	B at equilibrium (%)
CC(=O)OC=CC#CO	CC(=O)OC=CC=C=O	-133.5	-128.9	>99
C=C(O)OC=CC#CO	CC(=O)OC=CC=C=O	-241.5	-239.5	>99
C=C(O)OC=CC=C=O	CC(=O)OC=CC=C=O	-109.7	-112.4	>99